## Geometry and vibrations (computed, isolated molecules, Å, at the energy minimum)

### C=C[C@H]1N[C@H](C(=O)[C@H]2CNS[C@H]2C)C[C@@](NCCN)(B(O)O)N1, C13H26BN5O3S

Frequencies (harmonic, cm-1): 17, 26, 34, 44, 64, 68, 70, 102, 106, 120, 130, 139, 160, 180, 197, 210, 231, 250, 272, 279, 291, 294, 306, 324, 341, 345, 378, 385, 395, 401, 452, 491, 521, 535, 540, 570, 573, 610, 641, 655, 667, 676, 690, 706, 717, 750, 763, 774, 813, 825, 853, 857, 879, 911, 918, 931, 948, 961, 977, 986, 998, 1003, 1014, 1018, 1028, 1040, 1044, 1046, 1062, 1075, 1094, 1103, 1128, 1134, 1150, 1152, 1166, 1170, 1190, 1199, 1205, 1217, 1249, 1253, 1284, 1303, 1304, 1310, 1313, 1336, 1342, 1349, 1360, 1367, 1370, 1382, 1402, 1408, 1414, 1422, 1423, 1433, 1452, 1474, 1485, 1491, 1494, 1498, 1502, 1505, 1507, 1523, 1656, 1694, 1763, 2886, 2950, 3008, 3016, 3028, 3033, 3039, 3069, 3074, 3078, 3078, 3102, 3105, 3126, 3128, 3141, 3171, 3236, 3484, 3505, 3507, 3508, 3568, 3597, 3787, 3802
Zero-point energy: 11.386 eV
Entropy at 298.15 K (vibrations below 60 cm^-1 counted as 60): 686.3 J/(mol K)
Rotational constants (GHz): 0.395, 0.134, 0.115

49
C=C[C@H]1N[C@H](C(=O)[C@H]2CNS[C@H]2C)C[C@@](NCCN)(B(O)O)N1
H -2.005 -2.077 2.764
C 1.039 -0.357 4.467
C 0.415 -0.055 2.075
H -2.579 -0.061 1.426
H 1.178 0.117 -0.778
H -2.870 -1.806 -1.182
N -1.650 -3.869 0.836
C 0.592 0.830 -0.193
C -1.083 -0.982 0.374
H 3.325 1.625 -0.771
C -2.754 -2.001 1.961
H 0.832 -2.320 -0.568
H 0.509 2.835 -4.902
B -1.024 -2.055 -0.809
H -1.140 -4.349 1.566
H 2.297 -0.861 2.850
C -0.884 0.420 -0.254
N 1.087 0.885 1.175
H -0.094 -2.029 1.840
H -3.395 -4.041 2.066
N 1.088 3.477 -4.372
H 0.273 1.434 -2.772
C 1.342 -0.465 3.175
H -0.472 3.760 -2.995
H 0.091 0.058 4.785
H -3.618 -3.288 0.491
O -2.129 -2.272 -1.582
H -3.691 -1.707 2.435
H 1.115 4.350 -2.479
H 3.304 3.287 -1.385
H 2.459 0.788 -2.936
H -0.479 0.402 2.536
N 0.057 -1.209 1.270
O 0.173 -2.543 -1.234
H -1.454 1.164 0.313
H 1.729 -0.668 5.238
C 3.418 2.242 -1.668
H 0.981 1.836 1.512
S 2.667 2.814 -4.260
H -1.777 -4.527 0.080
H 4.422 2.107 -2.067
N -2.426 -0.961 0.988
O 0.703 3.210 -0.182
C 0.919 2.204 -2.339
C 0.596 3.547 -2.999
H -1.267 0.439 -1.277
C -2.934 -3.370 1.334
C 0.735 2.193 -0.841
C 2.383 1.851 -2.713

### C=C[C@H]1N[C@H](C(=O)[C@H]2CNS[C@@H]2C)C[C@@](NCCN)(B(O)O)N1, C13H26BN5O3S

Frequencies (harmonic, cm-1): 20, 28, 31, 50, 65, 86, 91, 112, 118, 130, 144, 150, 167, 171, 181, 207, 235, 240, 254, 272, 272, 290, 306, 333, 354, 366, 382, 386, 419, 437, 477, 484, 502, 525, 547, 559, 583, 617, 628, 651, 665, 683, 709, 734, 737, 770, 779, 794, 846, 855, 858, 880, 891, 901, 903, 926, 950, 953, 962, 972, 990, 1011, 1025, 1029, 1036, 1042, 1048, 1055, 1082, 1096, 1102, 1108, 1120, 1129, 1140, 1160, 1172, 1174, 1192, 1205, 1225, 1248, 1250, 1254, 1282, 1293, 1304, 1307, 1316, 1337, 1352, 1356, 1359, 1371, 1376, 1385, 1395, 1411, 1413, 1416, 1421, 1429, 1444, 1457, 1477, 1479, 1497, 1500, 1501, 1505, 1506, 1516, 1633, 1692, 1764, 3009, 3017, 3018, 3025, 3036, 3049, 3061, 3072, 3075, 3084, 3094, 3113, 3115, 3120, 3122, 3143, 3154, 3234, 3416, 3485, 3502, 3509, 3513, 3521, 3600, 3827
Zero-point energy: 11.403 eV
Entropy at 298.15 K (vibrations below 60 cm^-1 counted as 60): 676.4 J/(mol K)
Rotational constants (GHz): 0.362, 0.160, 0.152

49
C=C[C@H]1N[C@H](C(=O)[C@H]2CNS[C@@H]2C)C[C@@](NCCN)(B(O)O)N1
C -2.999 -3.127 1.500
C 2.280 0.292 -2.744
N -1.219 0.898 -1.999
H 2.158 -1.752 0.178
C -1.216 0.000 -0.849
H -0.808 0.052 1.290
C -0.776 0.721 0.426
N 3.425 2.606 2.401
C -2.742 -2.078 -0.821
H 3.290 3.294 1.672
H 3.235 1.188 1.179
C 0.099 1.471 -2.217
H 0.457 -0.115 -3.688
H 2.525 2.159 4.236
H -2.471 -3.605 2.324
H -1.474 1.544 0.606
C 0.638 1.285 0.256
O -3.563 0.151 -0.520
C -2.047 -2.763 0.377
H 0.205 1.956 3.228
H -1.882 1.643 -1.812
H 1.563 2.455 -1.152
H 2.835 -0.423 -3.334
H -0.510 -0.800 -1.061
H -3.768 -3.810 1.139
H 2.839 0.848 -2.001
H -0.043 2.298 -2.918
N 0.640 2.070 -0.998
C 0.973 0.459 -2.926
B 1.768 0.128 0.341
H -3.489 -2.232 1.884
C 2.256 2.629 3.290
H -1.244 -2.128 0.757
H 0.281 3.044 1.178
H -2.796 -3.252 -2.639
N -0.895 -3.410 -1.816
O 3.054 0.357 0.691
H 1.928 3.649 3.511
S -1.244 -4.225 -0.361
O 1.402 -1.167 0.072
C -2.081 -2.609 -2.131
H -3.803 -2.325 -0.809
H 1.380 0.795 2.640
N 0.966 2.302 1.258
C 1.119 1.854 2.636
C -2.614 -0.580 -0.707
H -1.801 -1.800 -2.807
H -0.093 -2.807 -1.663
H 4.263 2.857 2.906

### C=C[C@H]1N[C@@H](C(=O)[C@H]2CNS[C@H]2C)C[C@](NCCN)(B(O)O)N1, C13H26BN5O3S

Frequencies (harmonic, cm-1): 16, 33, 36, 45, 49, 57, 79, 92, 98, 102, 116, 132, 164, 177, 183, 200, 218, 233, 238, 256, 265, 288, 302, 307, 338, 354, 360, 363, 404, 435, 466, 482, 494, 530, 541, 565, 584, 593, 624, 645, 679, 690, 698, 710, 711, 723, 741, 814, 829, 848, 861, 870, 876, 907, 927, 942, 950, 959, 974, 984, 991, 1012, 1013, 1025, 1027, 1040, 1054, 1064, 1069, 1083, 1098, 1109, 1121, 1139, 1154, 1162, 1170, 1186, 1192, 1202, 1215, 1226, 1234, 1250, 1280, 1293, 1306, 1322, 1329, 1345, 1352, 1356, 1362, 1368, 1389, 1401, 1404, 1409, 1415, 1418, 1430, 1445, 1450, 1461, 1476, 1491, 1492, 1500, 1503, 1505, 1509, 1514, 1664, 1696, 1754, 2941, 2979, 2995, 2997, 3004, 3040, 3042, 3053, 3058, 3083, 3089, 3101, 3113, 3142, 3144, 3153, 3159, 3249, 3479, 3481, 3494, 3508, 3513, 3597, 3754, 3836
Zero-point energy: 11.384 eV
Entropy at 298.15 K (vibrations below 60 cm^-1 counted as 60): 696.1 J/(mol K)
Rotational constants (GHz): 0.325, 0.130, 0.127

49
C=C[C@H]1N[C@@H](C(=O)[C@H]2CNS[C@H]2C)C[C@](NCCN)(B(O)O)N1
H 0.838 -0.238 2.183
H -5.043 -0.221 -1.141
N 0.287 -0.007 -1.886
H 0.158 0.060 -2.890
C 1.610 0.545 -1.576
H 1.804 1.639 4.586
O 1.384 3.426 -0.394
H 1.314 4.375 -0.264
H 2.699 1.988 2.381
H -2.132 -2.224 0.050
H -4.130 -1.424 -3.074
H -0.766 1.812 -1.499
H 0.180 2.791 2.433
N 1.835 0.413 -0.144
N -1.950 -3.573 -1.522
C 0.866 1.136 0.704
N 1.034 0.756 2.109
C -1.675 -2.264 -0.941
C -0.759 0.753 -1.211
H -1.379 -3.675 -2.354
H -5.687 -1.874 -1.111
C -0.533 0.656 0.296
H -0.602 -2.114 -0.863
H -0.623 -0.388 0.605
H 3.104 0.269 2.209
H 0.861 -0.502 4.483
C 3.536 -1.050 -1.850
C 2.381 0.819 4.145
H 2.767 0.765 0.043
S -3.606 -3.542 -2.017
C 2.646 -0.205 -2.363
C -2.332 -1.230 -1.880
C -2.160 0.236 -1.527
H -1.800 -1.346 -2.833
O -3.079 1.026 -1.516
H 1.650 1.602 -1.882
H -4.384 -1.427 -0.024
H 4.252 -1.552 -2.485
C -3.777 -1.705 -2.083
H 3.406 0.903 4.505
O 0.414 3.427 1.745
C 2.382 0.972 2.636
B 0.900 2.742 0.678
C -4.784 -1.269 -1.026
H 2.634 -0.017 -3.432
N 1.872 -0.502 4.511
H 3.557 -1.267 -0.792
H 2.130 -0.730 5.461
H -1.295 1.236 0.818